Bond lengths and angles, calculated (gas phase, atoms numbered as in the SMILES, hydrogens last)

COC(=O)[C@H](Nc1ccccc1)C(=O)O:

bond: length (Å)
- C1-O2: 1.437
- O2-C3: 1.322
- C3=O4: 1.206
- C3-C5: 1.524
- C5-N6: 1.442
- N6-C7: 1.408
- C7:C8: 1.394
- C8:C9: 1.392
- C9:C10: 1.388
- C10:C11: 1.393
- C11:C12: 1.386
- C5-C13: 1.542
- C13=O14: 1.196
- C13-O15: 1.335
- C12:C7: 1.397
- C1-H16: 1.086
- C1-H17: 1.086
- C1-H18: 1.083
- C5-H19: 1.093
- N6-H20: 1.012
- C8-H21: 1.082
- C9-H22: 1.081
- C10-H23: 1.080
- C11-H24: 1.081
- C12-H25: 1.082
- O15-H26: 0.975

angle: value (degrees)
- C1-O2-C3: 114.8
- O2-C3-O4: 125.2
- O2-C3-C5: 111.7
- O4-C3-C5: 123.1
- C3-C5-N6: 108.0
- C3-C5-C13: 110.0
- N6-C5-C13: 111.5
- C5-N6-C7: 118.7
- N6-C7-C8: 121.6
- N6-C7-C12: 118.9
- C8-C7-C12: 119.4
- C7-C8-C9: 119.8
- C8-C9-C10: 120.8
- C9-C10-C11: 119.2

NS(=O)(=O)c1cc(F)nnn1:

bond: length (Å)
- N1-S2: 1.614
- S2=O3: 1.423
- S2=O4: 1.419
- S2-C5: 1.788
- C5:C6: 1.376
- C6:C7: 1.382
- C7-F8: 1.316
- C7:N9: 1.316
- N9:N10: 1.327
- N10:N11: 1.315
- N11:C5: 1.336
- N1-H12: 1.009
- N1-H13: 1.010
- C6-H14: 1.079

angle: value (degrees)
- N1-S2-O3: 107.8
- N1-S2-O4: 107.7
- N1-S2-C5: 105.8
- O3-S2-O4: 122.8
- O3-S2-C5: 105.7
- O4-S2-C5: 105.8
- S2-C5-C6: 120.8
- S2-C5-N11: 115.6
- C6-C5-N11: 123.6
- C5-C6-C7: 112.4
- C6-C7-F8: 119.9
- C6-C7-N9: 124.4
- F8-C7-N9: 115.7
- C7-N9-N10: 119.2

O=CCOC(=O)c1cccc([N+](=O)[O-])c1:

bond: length (Å)
- O1=C2: 1.201
- C2-C3: 1.510
- C3-O4: 1.415
- O4-C5: 1.348
- C5=O6: 1.203
- C5-C7: 1.486
- C7:C8: 1.394
- C8:C9: 1.389
- C9:C10: 1.390
- C10:C11: 1.386
- C11-N12: 1.470
- N12=O13: 1.221
- N12-O14: 1.222
- C11:C15: 1.384
- C15:C7: 1.391
- C2-H16: 1.104
- C3-H17: 1.091
- C3-H18: 1.089
- C8-H19: 1.080
- C9-H20: 1.080
- C10-H21: 1.078
- C15-H22: 1.077

angle: value (degrees)
- O1-C2-C3: 123.8
- C2-C3-O4: 111.8
- C3-O4-C5: 114.3
- O4-C5-O6: 123.5
- O4-C5-C7: 112.0
- O6-C5-C7: 124.5
- C5-C7-C8: 118.0
- C5-C7-C15: 121.6
- C8-C7-C15: 120.4
- C7-C8-C9: 120.2
- C8-C9-C10: 120.2
- C9-C10-C11: 118.4
- C10-C11-N12: 118.7
- C10-C11-C15: 122.7

C=CC1(C=C)[C@H]([P@](C)CNC)[C@@H](C)CC[C@@]1(C(C)=O)P(C)C:

bond: length (Å)
- C1=C2: 1.331
- C2-C3: 1.518
- C3-C4: 1.513
- C4=C5: 1.333
- C3-C6: 1.590
- C6-P7: 1.881
- P7-C8: 1.840
- P7-C9: 1.847
- C9-N10: 1.455
- N10-C11: 1.454
- C6-C12: 1.537
- C12-C13: 1.528
- C12-C14: 1.525
- C14-C15: 1.511
- C15-C16: 1.541
- C16-C17: 1.532
- C17-C18: 1.509
- C17=O19: 1.220
- C16-P20: 1.921
- P20-C21: 1.843
- P20-C22: 1.836
- C16-C3: 1.573
- C1-H23: 1.081
- C1-H24: 1.082
- C2-H25: 1.087
- C4-H26: 1.087
- C5-H27: 1.081
- C5-H28: 1.081
- C6-H29: 1.096
- C8-H30: 1.090
- C8-H31: 1.090
- C8-H32: 1.087
- C9-H33: 1.102
- C9-H34: 1.089
- N10-H35: 1.012
- C11-H36: 1.090
- C11-H37: 1.098
- C11-H38: 1.088
- C12-H39: 1.096
- C13-H40: 1.085
- C13-H41: 1.091
- C13-H42: 1.092
- C14-H43: 1.095
- C14-H44: 1.093
- C15-H45: 1.090
- C15-H46: 1.085
- C18-H47: 1.084
- C18-H48: 1.087
- C18-H49: 1.088
- C21-H50: 1.090
- C21-H51: 1.091
- C21-H52: 1.088
- C22-H53: 1.088
- C22-H54: 1.091
- C22-H55: 1.091

angle: value (degrees)
- C1-C2-C3: 127.5
- C2-C3-C4: 109.8
- C2-C3-C6: 104.0
- C2-C3-C16: 110.9
- C4-C3-C6: 107.5
- C4-C3-C16: 113.6
- C6-C3-C16: 110.6
- C3-C4-C5: 130.4
- C3-C6-P7: 108.3
- C3-C6-C12: 114.9
- P7-C6-C12: 116.2
- C6-P7-C8: 105.6
- C6-P7-C9: 101.6
- C8-P7-C9: 102.0

C=CC1(C=C)[C@H]([P@@](C)CNC)[C@H](C)CC[C@]1(C(C)=O)P(C)C:

bond: length (Å)
- C1=C2: 1.334
- C2-C3: 1.521
- C3-C4: 1.520
- C4=C5: 1.332
- C3-C6: 1.569
- C6-P7: 1.879
- P7-C8: 1.842
- P7-C9: 1.855
- C9-N10: 1.454
- N10-C11: 1.454
- C6-C12: 1.548
- C12-C13: 1.531
- C12-C14: 1.530
- C14-C15: 1.529
- C15-C16: 1.541
- C16-C17: 1.529
- C17-C18: 1.517
- C17=O19: 1.215
- C16-P20: 1.917
- P20-C21: 1.840
- P20-C22: 1.842
- C16-C3: 1.582
- C1-H23: 1.082
- C1-H24: 1.081
- C2-H25: 1.079
- C4-H26: 1.086
- C5-H27: 1.082
- C5-H28: 1.079
- C6-H29: 1.094
- C8-H30: 1.092
- C8-H31: 1.086
- C8-H32: 1.090
- C9-H33: 1.096
- C9-H34: 1.101
- N10-H35: 1.012
- C11-H36: 1.098
- C11-H37: 1.090
- C11-H38: 1.088
- C12-H39: 1.091
- C13-H40: 1.087
- C13-H41: 1.090
- C13-H42: 1.089
- C14-H43: 1.093
- C14-H44: 1.093
- C15-H45: 1.089
- C15-H46: 1.089
- C18-H47: 1.084
- C18-H48: 1.087
- C18-H49: 1.090
- C21-H50: 1.088
- C21-H51: 1.090
- C21-H52: 1.090
- C22-H53: 1.089
- C22-H54: 1.089
- C22-H55: 1.091

angle: value (degrees)
- C1-C2-C3: 125.5
- C2-C3-C4: 107.1
- C2-C3-C6: 109.9
- C2-C3-C16: 109.4
- C4-C3-C6: 107.8
- C4-C3-C16: 115.2
- C6-C3-C16: 107.5
- C3-C4-C5: 132.6
- C3-C6-P7: 114.9
- C3-C6-C12: 113.1
- P7-C6-C12: 110.4
- C6-P7-C8: 102.4
- C6-P7-C9: 99.5
- C8-P7-C9: 95.3

C=CC1(C=C)[C@H]([P@@](C)CNC)[C@@H](C)CC[C@]1(C(C)=O)P(C)C:

bond: length (Å)
- C1=C2: 1.331
- C2-C3: 1.511
- C3-C4: 1.519
- C4=C5: 1.333
- C3-C6: 1.570
- C6-P7: 1.895
- P7-C8: 1.839
- P7-C9: 1.851
- C9-N10: 1.457
- N10-C11: 1.454
- C6-C12: 1.544
- C12-C13: 1.527
- C12-C14: 1.524
- C14-C15: 1.518
- C15-C16: 1.530
- C16-C17: 1.544
- C17-C18: 1.514
- C17=O19: 1.215
- C16-P20: 1.919
- P20-C21: 1.844
- P20-C22: 1.839
- C16-C3: 1.594
- C1-H23: 1.081
- C1-H24: 1.081
- C2-H25: 1.085
- C4-H26: 1.083
- C5-H27: 1.082
- C5-H28: 1.080
- C6-H29: 1.098
- C8-H30: 1.090
- C8-H31: 1.087
- C8-H32: 1.090
- C9-H33: 1.091
- C9-H34: 1.100
- N10-H35: 1.012
- C11-H36: 1.098
- C11-H37: 1.088
- C11-H38: 1.090
- C12-H39: 1.095
- C13-H40: 1.085
- C13-H41: 1.091
- C13-H42: 1.092
- C14-H43: 1.089
- C14-H44: 1.093
- C15-H45: 1.090
- C15-H46: 1.090
- C18-H47: 1.088
- C18-H48: 1.087
- C18-H49: 1.088
- C21-H50: 1.088
- C21-H51: 1.090
- C21-H52: 1.090
- C22-H53: 1.087
- C22-H54: 1.091
- C22-H55: 1.089

angle: value (degrees)
- C1-C2-C3: 128.2
- C2-C3-C4: 108.7
- C2-C3-C6: 111.8
- C2-C3-C16: 109.5
- C4-C3-C6: 107.1
- C4-C3-C16: 107.6
- C6-C3-C16: 111.9
- C3-C4-C5: 126.1
- C3-C6-P7: 107.7
- C3-C6-C12: 114.1
- P7-C6-C12: 115.1
- C6-P7-C8: 102.7
- C6-P7-C9: 104.5
- C8-P7-C9: 101.0